**Calculated conformers (gas phase, atoms numbered as in the SMILES, hydrogens last, ±0.004 eV)**

**COS(=O)(=O)OCC=O**

conformer: shape, ΔE (eV)
- 1: C1-O2-S3-O4 -174°; O2-S3-O6-C7 75°; S3-O6-C7-C8 82°; O6-C7-C8-O9 -180°, 0.000
- 2: C1-O2-S3-O4 -38°; O2-S3-O6-C7 70°; S3-O6-C7-C8 175°; O6-C7-C8-O9 165°, 0.025
- 3: C1-O2-S3-O4 -174°; O2-S3-O6-C7 -148°; S3-O6-C7-C8 94°; O6-C7-C8-O9 4°, 0.042
- 4: C1-O2-S3-O4 -64°; O2-S3-O6-C7 77°; S3-O6-C7-C8 80°; O6-C7-C8-O9 -177°, 0.061
- 5: C1-O2-S3-O4 43°; O2-S3-O6-C7 175°; S3-O6-C7-C8 -167°; O6-C7-C8-O9 4°, 0.086

**N#C[C@@]1(CSc2ccccc2N)CCCC[C@](F)([N+](=O)[O-])C1**

- 1: C2-C3-C4-S5 -65°; C3-C4-S5-C6 152°; C4-S5-C6-C7 113°; C10-C11-N12-H29 22°; C16-C17-N19-O20 106°, 0.000
- 2: C2-C3-C4-S5 170°; C3-C4-S5-C6 82°; C4-S5-C6-C7 71°; C10-C11-N12-H29 25°; C16-C17-N19-O20 123°, 0.008
- 3: C2-C3-C4-S5 54°; C3-C4-S5-C6 -99°; C4-S5-C6-C7 112°; C10-C11-N12-H29 24°; C16-C17-N19-O20 108°, 0.038
- 4: C2-C3-C4-S5 -44°; C3-C4-S5-C6 -60°; C4-S5-C6-C7 113°; C10-C11-N12-H29 154°; C16-C17-N19-O20 123°, 0.046